# Bonds broken and formed, computed (gas phase, 298.15 K, bond dissociation enthalpies in kJ/mol, from a machine-learned potential, ±2 kJ/mol)

C#CC1CC(Cl)CCC1=O + Cl -> C#CC1CC(Cl)C(Cl)CC1=O + [H][H]; broken C-H in C#CC1CC(Cl)CCC1=O 412, Cl-H in Cl 431; formed C-Cl in C#CC1CC(Cl)C(Cl)CC1=O 343, H-H in [H][H] 435; ΔH 843 - 778 = 65 kJ/mol

C#CC1CC([N+](=O)[O-])CCC1=O + OO -> O=C1CCC([N+](=O)[O-])CC1O + C#CO; broken C-C in C#CC1CC([N+](=O)[O-])CCC1=O 480, O-O in OO 210; formed C-O in O=C1CCC([N+](=O)[O-])CC1O 372, C-O in C#CO 512; ΔH 690 - 884 = -194 kJ/mol

C#CC1CCC(=O)C(C#C)C1 + CCl -> C#CC1CC(C)CCC1=O + C#CCl; broken C-C in C#CC1CCC(=O)C(C#C)C1 518, C-Cl in CCl 350; formed C-C in C#CC1CC(C)CCC1=O 376, C-Cl in C#CCl 459; ΔH 868 - 835 = 33 kJ/mol